Computed positions (Å), relaxed positions (Å), forces (kcal/mol/Å, ±0.2) and work on the way back, half of force times distance (kcal/mol), a distorted molecule. Atoms in the order of the SMILES, hydrogens last

COCCC[C@H]([SiH3])Cl

C1: at (1.525, -1.912, -1.928); relaxed (1.422, -1.863, -1.939); force (-100.2, -17.4, -34.4); work (4.9)
O2: at (0.991, -1.389, -0.730); relaxed (1.166, -1.340, -0.657); force (68.5, 37.1, 47.3); work (8.6)
C3: at (-0.234, -1.798, -0.132); relaxed (-0.137, -1.662, -0.219); force (-5.8, 466.7, -98.1); work (35.7)
C4: at (-0.427, -0.962, 1.100); relaxed (-0.348, -1.087, 1.164); force (-42.6, -374.2, 56.1); work (23.5)
C5: at (-0.057, 0.235, 1.264); relaxed (-0.036, 0.404, 1.253); force (132.1, 360.8, 17.5); work (31.8)
C6: at (-0.798, 1.326, 0.344); relaxed (-0.755, 1.270, 0.230); force (56.8, -179.5, -83.4); work (11.0)
Si7: at (-0.346, 2.926, 0.482); relaxed (-0.395, 3.107, 0.423); force (27.1, 150.6, -35.7); work (14.0)
Cl8: at (-2.427, 1.075, 0.201); relaxed (-2.548, 1.080, 0.370); force (-108.0, -6.2, 19.2); work (8.1)
H9: at (1.331, -3.017, -1.839); relaxed (1.369, -2.956, -1.937); force (20.8, 16.3, -17.4); work (1.7)
H10: at (0.692, -1.495, -2.644); relaxed (0.703, -1.481, -2.671); force (42.1, -25.1, 1.5); work (0.0)
H11: at (2.536, -1.627, -2.346); relaxed (2.423, -1.554, -2.226); force (-25.0, -0.9, 36.2); work (3.6)
H12: at (-0.289, -2.637, -0.242); relaxed (-0.269, -2.750, -0.200); force (-40.4, -389.9, -10.8); work (21.4)
H13: at (-1.061, -1.269, -0.899); relaxed (-0.876, -1.258, -0.923); force (29.2, -39.5, 28.3); work (2.1)
H14: at (0.184, -1.763, 1.786); relaxed (0.288, -1.618, 1.875); force (-18.2, 50.3, -7.8); work (2.4)
H15: at (-1.399, -1.230, 1.488); relaxed (-1.383, -1.269, 1.453); force (-17.1, 6.7, -3.6); work (-0.2)
H16: at (-0.288, 0.902, 2.196); relaxed (-0.269, 0.761, 2.258); force (19.8, -60.6, -7.0); work (4.2)
H17: at (1.142, 0.422, 0.952); relaxed (1.034, 0.553, 1.093); force (-71.5, -9.8, 24.4); work (4.9)
H18: at (-0.585, 0.867, -0.702); relaxed (-0.509, 0.941, -0.779); force (22.7, 35.9, 27.3); work (1.1)
H19: at (-0.463, 3.508, 1.807); relaxed (-0.821, 3.530, 1.769); force (-17.4, 2.4, 11.1); work (2.9)
H20: at (-0.939, 3.723, -0.746); relaxed (-1.120, 3.871, -0.606); force (0.3, -13.9, 33.4); work (1.3)
H21: at (1.028, 3.255, 0.244); relaxed (1.059, 3.324, 0.272); force (26.8, -9.9, -4.1); work (0.0)

Sum of the work: 183.3 kcal/mol. Energy above the relaxed shape: 168.7 kcal/mol